Bonds broken and formed (computed, gas phase, 298.15 K, bond dissociation enthalpies in kJ/mol, ±2 kJ/mol)

c1ccc(Cc2cccc3ccccc23)cc1 + OO → OC(c1ccccc1)c1cccc2ccccc12 + O; broken C-H in c1ccc(Cc2cccc3ccccc23)cc1 349.9, O-O in OO 209.5; formed C-O in OC(c1ccccc1)c1cccc2ccccc12 324.5, H-O in O 496.4; ΔH 559.4 - 820.9 = -261.5 kJ/mol

CC(=O)OOC(=O)CC(N)=O + N → NC(N)=O + CC(=O)OOC(C)=O; broken C-C in CC(=O)OOC(=O)CC(N)=O 356.6, N-H in N 448.6; formed C-N in NC(N)=O 405.5, C-H in CC(=O)OOC(C)=O 415.3; ΔH 805.2 - 820.8 = -15.6 kJ/mol

CP(C)COC(=O)CF + CCl → C + CP(C)COC(=O)C(F)Cl; broken H-C in CP(C)COC(=O)CF 392.0, C-Cl in CCl 349.7; formed H-C in C 438.0, C-Cl in CP(C)COC(=O)C(F)Cl 314.9; ΔH 741.7 - 752.9 = -11.2 kJ/mol